Calculated conformers (gas phase, atoms numbered as in the SMILES, hydrogens last, ±0.004 eV):

CC(=O)C[C@H](O)[C@@H](O)Cl

conformer: shape | relative energy (eV)
1: C1-C2-C4-C5 156°; C2-C4-C5-O6 -164°; C4-C5-O6-H16 -73°; C4-C5-C7-O8 -70°; C5-C7-O8-H18 31°; hydrogen bond O8-H···O3 1.73 Å | 0.000
2: C1-C2-C4-C5 -177°; C2-C4-C5-O6 -173°; C4-C5-O6-H16 173°; C4-C5-C7-O8 63°; C5-C7-O8-H18 44°; hydrogen bond O8-H···O6 2.27 Å | 0.000
3: C1-C2-C4-C5 114°; C2-C4-C5-O6 -65°; C4-C5-O6-H16 169°; C4-C5-C7-O8 64°; C5-C7-O8-H18 43°; hydrogen bond O8-H···O6 2.26 Å | 0.038
4: C1-C2-C4-C5 -171°; C2-C4-C5-O6 -63°; C4-C5-O6-H16 62°; C4-C5-C7-O8 -63°; C5-C7-O8-H18 -178°; hydrogen bond O6-H···O3 2.08 Å | 0.054
5: C1-C2-C4-C5 -169°; C2-C4-C5-O6 -61°; C4-C5-O6-H16 63°; C4-C5-C7-O8 171°; C5-C7-O8-H18 -31°; hydrogen bond O6-H···O3 2.02 Å; hydrogen bond O8-H···O6 2.05 Å | 0.064

18
CC(=O)C[C@H](O)[C@@H](O)Cl conformer 1, 0.000 eV
C -1.5533 -0.4023 -2.2225
C -0.3952 -0.4007 -1.2678
O 0.6851 -0.8601 -1.5923
C -0.6496 0.2110 0.0846
C 0.2295 -0.2340 1.2552
O -0.3860 0.1600 2.4642
C 1.6810 0.2485 1.2521
O 2.4896 -0.2881 0.3061
Cl 1.6388 2.0980 1.1567
H -2.0214 0.5812 -2.2497
H -2.3056 -1.1067 -1.8654
H -1.2207 -0.6932 -3.2133
H -1.6832 0.0110 0.3696
H -0.5704 1.2958 -0.0393
H 0.2776 -1.3243 1.2843
H -0.2884 1.1162 2.5338
H 2.1103 0.0778 2.2339
H 1.9622 -0.4902 -0.4902

18
CC(=O)C[C@H](O)[C@@H](O)Cl conformer 2, 0.000 eV
C -1.3627 -2.3844 -0.5937
C -0.4292 -1.2207 -0.7864
O -0.1244 -0.8152 -1.8877
C 0.1139 -0.5862 0.4735
C 0.9874 0.6252 0.2192
O 1.5394 0.9895 1.4757
C 0.1768 1.7993 -0.3191
O -0.7714 2.2281 0.5785
Cl 1.3667 3.1330 -0.6888
H -2.2505 -2.0545 -0.0535
H -0.8850 -3.1538 0.0126
H -1.6485 -2.7921 -1.5578
H 0.7047 -1.3347 1.0061
H -0.7167 -0.3248 1.1320
H 1.7659 0.3789 -0.5030
H 2.1799 1.6893 1.3119
H -0.3024 1.5740 -1.2635
H -0.3438 2.2491 1.4440

18
CC(=O)C[C@H](O)[C@@H](O)Cl conformer 3, 0.038 eV
C -0.2125 -1.9454 -1.8326
C -1.0073 -0.8727 -1.1481
O -1.9133 -0.2804 -1.6897
C -0.6167 -0.5192 0.2793
C -0.0726 0.8969 0.3048
O 1.1291 0.8855 -0.4537
C 0.2459 1.3455 1.7245
O 1.2480 0.6035 2.2964
Cl 0.7137 3.1069 1.6312
H -0.2878 -2.8771 -1.2704
H 0.8384 -1.6541 -1.8376
H -0.5706 -2.0904 -2.8466
H 0.1275 -1.2065 0.6782
H -1.5146 -0.5709 0.8956
H -0.8073 1.5729 -0.1347
H 1.3956 1.8002 -0.5907
H -0.6220 1.3182 2.3750
H 1.9264 0.4869 1.6191

18
CC(=O)C[C@H](O)[C@@H](O)Cl conformer 4, 0.054 eV
C 2.4571 -1.3350 0.5715
C 1.2002 -0.5978 0.9387
O 0.9649 -0.2686 2.0856
C 0.2372 -0.2981 -0.1848
C -0.8799 0.6302 0.2543
O -1.6886 0.0591 1.2539
C -1.7949 1.0306 -0.8854
O -1.0376 1.7367 -1.8081
Cl -2.5614 -0.4079 -1.6589
H 3.0521 -0.7248 -0.1083
H 2.2065 -2.2536 0.0411
H 3.0318 -1.5619 1.4634
H 0.7837 0.1300 -1.0272
H -0.1845 -1.2456 -0.5297
H -0.4388 1.5694 0.6077
H -1.1013 -0.0869 2.0037
H -2.6335 1.6038 -0.4957
H -1.6132 2.0205 -2.5218

CCC[C@H](C=O)N=O

1: C1-C2-C3-C4 -180°; C2-C3-C4-C5 -173°; C3-C4-C5-O6 12°; C3-C4-N7-O8 -163° | 0.000
2: C1-C2-C3-C4 179°; C2-C3-C4-C5 -176°; C3-C4-C5-O6 100°; C3-C4-N7-O8 -110° | 0.009
3: C1-C2-C3-C4 -179°; C2-C3-C4-C5 -68°; C3-C4-C5-O6 103°; C3-C4-N7-O8 -100° | 0.011
4: C1-C2-C3-C4 -180°; C2-C3-C4-C5 64°; C3-C4-C5-O6 23°; C3-C4-N7-O8 -174° | 0.022
5: C1-C2-C3-C4 -176°; C2-C3-C4-C5 64°; C3-C4-C5-O6 23°; C3-C4-N7-O8 101° | 0.045

17
CCC[C@H](C=O)N=O conformer 1, 0.000 eV
C 0.0284 -2.4826 0.6152
C 0.2073 -0.9891 0.8403
C -0.2375 -0.1733 -0.3658
C -0.0537 1.3096 -0.1540
C -0.6338 2.1739 -1.2675
O -1.3668 1.7510 -2.1206
N 1.4042 1.6475 -0.0838
O 1.6070 2.7368 0.3958
H 0.3499 -3.0567 1.4823
H 0.6115 -2.8161 -0.2431
H -1.0166 -2.7236 0.4200
H 1.2552 -0.7715 1.0576
H -0.3652 -0.6749 1.7169
H 0.3301 -0.4693 -1.2507
H -1.2866 -0.3659 -0.5931
H -0.5009 1.6698 0.7784
H -0.3327 3.2343 -1.2278

17
CCC[C@H](C=O)N=O conformer 2, 0.009 eV
C 1.7347 -1.6976 -0.4912
C 0.4509 -1.1638 0.1270
C 0.1742 0.2658 -0.3175
C -1.1268 0.8376 0.2627
C -1.3453 2.2152 -0.3155
O -2.1035 2.4288 -1.2270
N -0.9251 0.9855 1.7260
O -1.5656 0.2000 2.3813
H 1.9173 -2.7277 -0.1905
H 2.5925 -1.1011 -0.1806
H 1.6851 -1.6692 -1.5796
H 0.5196 -1.2091 1.2148
H -0.3927 -1.7952 -0.1580
H 1.0049 0.9167 -0.0329
H 0.0904 0.3066 -1.4052
H -1.9797 0.1896 0.0600
H -0.7310 3.0178 0.1263

17
CCC[C@H](C=O)N=O conformer 3, 0.011 eV
C -2.4164 0.1674 0.1960
C -1.0467 -0.4904 0.1193
C 0.0293 0.5112 -0.2786
C 1.4214 -0.1283 -0.3765
C 1.8908 -0.5338 0.9975
O 1.8755 -1.6714 1.3950
N 2.3357 0.9346 -0.8751
O 2.5687 0.8405 -2.0548
H -2.6936 0.6050 -0.7631
H -2.4250 0.9638 0.9402
H -3.1836 -0.5544 0.4694
H -1.0627 -1.3030 -0.6092
H -0.7966 -0.9443 1.0794
H -0.2060 0.9419 -1.2542
H 0.0627 1.3385 0.4352
H 1.4217 -0.9761 -1.0616
H 2.2248 0.2987 1.6412

17
CCC[C@H](C=O)N=O conformer 4, 0.022 eV
C -0.9046 2.2863 0.0549
C 0.0498 1.1016 0.0600
C -0.6666 -0.1938 -0.3040
C 0.2380 -1.4085 -0.3124
C 0.8215 -1.7620 1.0498
O 0.3138 -1.4246 2.0859
N 1.3629 -1.2378 -1.2857
O 2.0259 -2.2416 -1.3995
H -0.3865 3.2119 0.2986
H -1.7012 2.1448 0.7853
H -1.3675 2.4093 -0.9245
H 0.5004 1.0001 1.0481
H 0.8614 1.2752 -0.6480
H -1.4738 -0.3797 0.4059
H -1.1220 -0.0959 -1.2917
H -0.2887 -2.3106 -0.6402
H 1.7374 -2.3746 1.0175

C#Cc1cccc(/C=N\c2cccc(CO)c2)c1CN

1: C6-C7-C8-N9 -122°; C8-N9-C10-C11 52°; C13-C14-C15-O16 37°; C14-C15-O16-H31 59°; C7-C18-C19-N20 -115° | 0.000
2: C6-C7-C8-N9 -58°; C8-N9-C10-C11 127°; C13-C14-C15-O16 -86°; C14-C15-O16-H31 -49°; C7-C18-C19-N20 -93° | 0.018
3: C6-C7-C8-N9 43°; C8-N9-C10-C11 60°; C13-C14-C15-O16 47°; C14-C15-O16-H31 56°; C7-C18-C19-N20 -81° | 0.046

CC(=O)ONCC(C)(C)C

1: C1-C2-O4-N5 -178°; C2-O4-N5-C6 -101°; O4-N5-C6-C7 -178°; N5-C6-C7-C8 -177°; hydrogen bond N5-H···O3 2.03 Å | 0.000
2: C1-C2-O4-N5 -178°; C2-O4-N5-C6 -99°; O4-N5-C6-C7 -87°; N5-C6-C7-C8 -180°; hydrogen bond N5-H···O3 2.03 Å | 0.005
3: C1-C2-O4-N5 -176°; C2-O4-N5-C6 -106°; O4-N5-C6-C7 -84°; N5-C6-C7-C8 -177°; hydrogen bond N5-H···O3 2.01 Å | 0.009
4: C1-C2-O4-N5 177°; C2-O4-N5-C6 125°; O4-N5-C6-C7 -75°; N5-C6-C7-C8 -176°; hydrogen bond N5-H···O3 2.02 Å | 0.046
5: C1-C2-O4-N5 -175°; C2-O4-N5-C6 136°; O4-N5-C6-C7 -92°; N5-C6-C7-C8 179° | 0.131

C=C(C)CC(=O)C[C@H](O)Br

1: C1-C2-C4-C5 113°; C2-C4-C5-O6 105°; C4-C5-C7-C8 154°; C5-C7-C8-O9 54°; C7-C8-O9-H21 -46°; hydrogen bond O9-H···O6 1.89 Å | 0.000
2: C1-C2-C4-C5 -113°; C2-C4-C5-O6 -120°; C4-C5-C7-C8 136°; C5-C7-C8-O9 59°; C7-C8-O9-H21 -40°; hydrogen bond O9-H···O6 1.90 Å | 0.018
3: C1-C2-C4-C5 112°; C2-C4-C5-O6 -5°; C4-C5-C7-C8 134°; C5-C7-C8-O9 59°; C7-C8-O9-H21 -41°; hydrogen bond O9-H···O6 1.90 Å | 0.034
4: C1-C2-C4-C5 22°; C2-C4-C5-O6 -114°; C4-C5-C7-C8 128°; C5-C7-C8-O9 60°; C7-C8-O9-H21 -38°; hydrogen bond O9-H···O6 1.91 Å | 0.059

CC(=O)Nc1nnoc1NCc1ncnc2ccccc12

1: C1-C2-N4-C5 -178°; C2-N4-C5-N6 146°; O8-C9-N10-C11 -10°; C9-N10-C11-C12 -170°; N10-C11-C12-N13 8°; hydrogen bond N10-H···O3 2.03 Å | 0.000
2: C1-C2-N4-C5 -176°; C2-N4-C5-N6 155°; O8-C9-N10-C11 -25°; C9-N10-C11-C12 -96°; N10-C11-C12-N13 -88°; hydrogen bond N10-H···O3 1.92 Å | 0.044
3: C1-C2-N4-C5 -175°; C2-N4-C5-N6 150°; O8-C9-N10-C11 -20°; C9-N10-C11-C12 -86°; N10-C11-C12-N13 -73°; hydrogen bond N10-H···O3 1.95 Å | 0.045
4: C1-C2-N4-C5 -179°; C2-N4-C5-N6 152°; O8-C9-N10-C11 -16°; C9-N10-C11-C12 168°; N10-C11-C12-N13 111°; hydrogen bond N10-H···O3 1.92 Å | 0.052
5: C1-C2-N4-C5 177°; C2-N4-C5-N6 -154°; O8-C9-N10-C11 16°; C9-N10-C11-C12 48°; N10-C11-C12-N13 -131°; hydrogen bond N10-H···O3 1.91 Å | 0.065